Effects of one substituent (calculated, isolated molecules, 298.15 K, from a machine-learned potential, ±0.5 kcal/mol):

Bond dissociation enthalpy:

substituent	molecule	product	bond dissociation enthalpy (kcal/mol)
H	CC(=N)C(F)F	[CH2]C(=N)C(F)F + [H]	94.1
4-chlorophenyl	N=C(Cc1ccc(Cl)cc1)C(F)F	N=C([CH]c1ccc(Cl)cc1)C(F)F + [H]	86.0
mercapto	N=C(CS)C(F)F	N=C([CH]S)C(F)F + [H]	85.7
bromo	N=C(CBr)C(F)F	N=C([CH]Br)C(F)F + [H]	89.9
formyl	N=C(CC=O)C(F)F	N=C([CH]C=O)C(F)F + [H]	87.2
dimethylphosphino	CP(C)CC(=N)C(F)F	CP(C)[CH]C(=N)C(F)F + [H]	88.8
difluoromethyl	N=C(CC(F)F)C(F)F	N=C([CH]C(F)F)C(F)F + [H]	94.4

substituent	molecule	product	bond dissociation enthalpy (kcal/mol)
aminomethyl	C#Cc1nccc(CN)n1	C#Cc1nc[c]c(CN)n1 + [H]	114.6
methylthio	C#Cc1nccc(SC)n1	C#Cc1nc[c]c(SC)n1 + [H]	115.0
H	C#Cc1ncccn1	C#Cc1nc[c]cn1 + [H]	114.7
tert-butyl	C#Cc1nccc(C(C)(C)C)n1	C#Cc1nc[c]c(C(C)(C)C)n1 + [H]	113.5
hydroxymethyl	C#Cc1nccc(CO)n1	C#Cc1nc[c]c(CO)n1 + [H]	114.9
2-thienyl	C#Cc1nccc(-c2cccs2)n1	C#Cc1nc[c]c(-c2cccs2)n1 + [H]	114.2
phenyl	C#Cc1nccc(-c2ccccc2)n1	C#Cc1nc[c]c(-c2ccccc2)n1 + [H]	113.2
propynyl	C#Cc1nccc(C#CC)n1	C#Cc1nc[c]c(C#CC)n1 + [H]	115.2

Deprotonation enthalpy:

substituent	molecule	product	deprotonation enthalpy (kcal/mol)
carboxy	O=C(O)c1ccc2c(CO)c[nH]c2c1	O=C(O)c1ccc2c(CO)c[n-]c2c1	336.1
cyano	N#Cc1ccc2c(CO)c[nH]c2c1	N#Cc1ccc2c(CO)c[n-]c2c1	331.9
dimethylamino	CN(C)c1ccc2c(CO)c[nH]c2c1	CN(C)c1ccc2c(CO)c[n-]c2c1	345.2
methyl	Cc1ccc2c(CO)c[nH]c2c1	Cc1ccc2c(CO)c[n-]c2c1	345.1
mercapto	OCc1c[nH]c2cc(S)ccc12	OCc1c[n-]c2cc(S)ccc12	339.5
ethyl	CCc1ccc2c(CO)c[nH]c2c1	CCc1ccc2c(CO)c[n-]c2c1	344.6
carbamoyl	NC(=O)c1ccc2c(CO)c[nH]c2c1	NC(=O)c1ccc2c(CO)c[n-]c2c1	337.3
formyl	O=Cc1ccc2c(CO)c[nH]c2c1	O=Cc1ccc2c(CO)c[n-]c2c1	334.1